## Torsional energies, computed (isolated molecules, the rest relaxed at each angle, atoms numbered as in the SMILES, hydrogens last, from a machine-learned potential, ±0.4 kJ/mol)

### CC#C[C@@H](C#N)CN(C)C

C4-C7-N8-C9 angle (degrees)	relative energy (kJ/mol)
0	27
30	10
60	3
90	11
120	29
150	15
180	1
210	1
240	5
270	2
300	3
330	17

### O=C(O)c1ccon1

O1-C2-C4-C5 angle (degrees)	relative energy (kJ/mol)
0	0
30	7
60	23
90	35
120	35
150	34
180	35
210	34
240	35
270	35
300	23
330	7

### COC(=O)C1C=CC=CC=C1

C1-O2-C3-O4 angle (degrees)	relative energy (kJ/mol)
0	0
30	11
60	32
90	52
120	50
150	39
180	36
210	39
240	50
270	52
300	32
330	11

### CC(=O)/C=C/C=N

C4-C5-C6-N7 angle (degrees)	relative energy (kJ/mol)
0	12
30	11
60	15
90	22
120	18
150	5
180	0
210	5
240	18
270	22
300	15
330	11